Calculated proton affinities (gas phase, 298.15 K, from a machine-learned potential, ±0.4 kcal/mol):

**O=C1CCCC1CCO**

ion formed,atom,proton affinity (kcal/mol)
OCCC1CCCC1=[OH+],O,216.4

**3-methylthiopyridine, CSc1cccnc1**

ion formed,atom,proton affinity (kcal/mol)
CSc1ccc[nH+]c1,N,225.0
C[SH+]c1cccnc1,S,195.2

**CCC(N)CN(C)C**

ion formed,atom,proton affinity (kcal/mol)
CCC(N)C[NH+](C)C,N,238.3
CCC([NH3+])CN(C)C,N,231.1

**N#CC1CCCC1OO**

ion formed,atom,proton affinity (kcal/mol)
[NH+]#CC1CCCC1OO,N,194.7
N#CC1CCCC1O[OH2+],O,181.4
N#CC1CCCC1[OH+]O,O,178.1

**BrCOCC1CO1**

ion formed,atom,proton affinity (kcal/mol)
BrCOCC1C[OH+]1,O,197.8
BrC[OH+]CC1CO1,O,187.2

**N#CCCC(F)F**

ion formed,atom,proton affinity (kcal/mol)
[NH+]#CCCC(F)F,N,188.8

**O=CCO[N+](=O)[O-]**

ion formed,atom,proton affinity (kcal/mol)
O=[N+]([O-])OCC=[OH+],O,177.8

**O=C=CC=CCF**

ion formed,atom,proton affinity (kcal/mol)
[OH+]=C=CC=CCF,O,166.0

**CCNCO**

ion formed,atom,proton affinity (kcal/mol)
CC[NH2+]CO,N,220.6

**CPC#N**

ion formed,atom,proton affinity (kcal/mol)
CPC#[NH+],N,189.8
C[PH2+]C#N,P,186.0

**C=CCN=CC=O**

ion formed,atom,proton affinity (kcal/mol)
C=CC[NH+]=CC=O,N,211.5
C=CCN=CC=[OH+],O,190.3

**C#CC1COC(O)C1**

ion formed,atom,proton affinity (kcal/mol)
C#CC1COC([OH2+])C1,O,198.0
C#CC1C[OH+]C(O)C1,O,196.6